Proton affinities of CC(C)(C)c1ccsn1, calculated (gas phase, 298.15 K, ±0.5 kcal/mol)

{"ion_formed": "CC(C)(C)c1ccs[nH+]1", "atom": "N", "proton_affinity_kcal_per_mol": 218.5}